Reaction thermochemistry, calculated (isolated molecules, 298.15 K, from a machine-learned potential, ±3 kJ/mol)

| reaction | heat of reaction (kJ/mol) | Gibbs energy of reaction (kJ/mol) |
| --- | --- | --- |
| C=CC(SC#N)C1CC1 + hydrogen bromide, Br -> CC(Br)C(SC#N)C1CC1 | -76 | -28 |
| C=CC(SC#N)C1CC1 + hydrogen, [H][H] -> CCC(SC#N)C1CC1 | -130 | -93 |
| C=CC(SC#N)C1CO1 + water, O -> C=CC(SC#N)C(O)CO | -92 | -48 |
| C=CC(SC#N)C1CO1 + methane, C -> ethylene, C=C + CC(SC#N)C1CO1 | 13 | 9 |
| C=CC(SC#N)N(C)C + chlorine, ClCl -> C=CC(SC#N)N(C)CCl + hydrogen chloride, Cl | -127 | -126 |
| C=CC(SC#N)N(C)C + methane, C -> ethylene, C=C + CC(SC#N)N(C)C | 19 | 12 |
| C=CC(SC#N)P(C)C + hydrogen chloride, Cl -> CC(Cl)C(SC#N)P(C)C | -62 | -14 |
| C=CC(SC#N)P(C)C + water, O -> CP(C)C(CCO)SC#N | -37 | 11 |